**Bond dissociation enthalpy by substituent, computed (isolated molecules, 298.15 K, machine-learned potential, ±3 kJ/mol)**

| substituent | molecule | product | bond dissociation enthalpy (kJ/mol) |
| --- | --- | --- | --- |
| hydroxymethyl | O=C(OCCO)c1cccc([N+](=O)[O-])c1 | O=C(OCCO)c1c[c]cc([N+](=O)[O-])c1 + [H] | 476.7 |
| H | COC(=O)c1cccc([N+](=O)[O-])c1 | COC(=O)c1c[c]cc([N+](=O)[O-])c1 + [H] | 476.3 |
| chloro | O=C(OCCl)c1cccc([N+](=O)[O-])c1 | O=C(OCCl)c1c[c]cc([N+](=O)[O-])c1 + [H] | 477.0 |
| amino | NCOC(=O)c1cccc([N+](=O)[O-])c1 | NCOC(=O)c1c[c]cc([N+](=O)[O-])c1 + [H] | 476.1 |
| dimethylamino | CN(C)COC(=O)c1cccc([N+](=O)[O-])c1 | CN(C)COC(=O)c1c[c]cc([N+](=O)[O-])c1 + [H] | 475.9 |

| substituent | molecule | product | bond dissociation enthalpy (kJ/mol) |
| --- | --- | --- | --- |
| 4-chlorophenyl | CC(=O)NCC(=O)OC(=O)Cc1ccc(Cl)cc1 | CC(=O)NCC(=O)O[C]=O + [CH2]c1ccc(Cl)cc1 | 336.8 |
| cyclopropyl | CC(=O)NCC(=O)OC(=O)CC1CC1 | CC(=O)NCC(=O)O[C]=O + [CH2]C1CC1 | 370.6 |
| oxiranyl | CC(=O)NCC(=O)OC(=O)CC1CO1 | CC(=O)NCC(=O)O[C]=O + [CH2]C1CO1 | 375.7 |
| H | CC(=O)NCC(=O)OC(C)=O | CC(=O)NCC(=O)O[C]=O + [CH3] | 385.1 |
| 4-pyridyl | CC(=O)NCC(=O)OC(=O)Cc1ccncc1 | CC(=O)NCC(=O)O[C]=O + [CH2]c1ccncc1 | 336.5 |

| substituent | molecule | product | bond dissociation enthalpy (kJ/mol) |
| --- | --- | --- | --- |
| cyanomethyl | C=CCCO[SiH2]CC#N | [CH2]CC=C + N#CC[SiH2][O] | 413.3 |
| H | C=CCCO[SiH3] | [CH2]CC=C + [O][SiH3] | 404.7 |
| chloromethyl | C=CCCO[SiH2]CCl | [CH2]CC=C + [O][SiH2]CCl | 406.6 |
| bromo | C=CCCO[SiH2]Br | [CH2]CC=C + [O][SiH2]Br | 412.5 |
| methyl | C=CCCO[SiH2]C | [CH2]CC=C + C[SiH2][O] | 404.8 |